Isomers of C13H16BrN3O2 (computed, isolated molecules, 298.15 K, machine-learned potential, ±0.3 kcal/mol)

isomer: enthalpy above the lowest of these (kcal/mol)
CC(C)c1noc2cc(CN(C)/C=N\O)c(Br)cc12: 2.3
CC(C)c1noc2cc(CN(C)/C=N/O)c(Br)cc12: 0.0